Computed bond dissociation enthalpies (isolated molecules, 298.15 K, ±0.02 eV):

NCC(N)CC1CC1:

bond: radicals formed | bond dissociation enthalpy (eV)
- C-C: [CH2]N + N[CH]CC1CC1 | 3.324
- C-C: N[CH]CN + [CH2]C1CC1 | 3.441
- C-N: amino radical, [NH2] + [CH2]C(N)CC1CC1 | 3.795
- C-N: NC[CH]CC1CC1 + amino radical, [NH2] | 3.825
- C-H: NC[C](N)CC1CC1 + hydrogen atom, [H] | 3.904
- C-H: N[CH]C(N)CC1CC1 + hydrogen atom, [H] | 3.988
- C-H: NCC(N)[CH]C1CC1 + hydrogen atom, [H] | 4.263
- C-C: [CH2]C(N)CN + [CH]1CC1 | 4.291
- N-H: [NH]CC(N)CC1CC1 + hydrogen atom, [H] | 4.309
- N-H: [NH]C(CN)CC1CC1 + hydrogen atom, [H] | 4.360
- C-H: NCC(N)C[C]1CC1 + hydrogen atom, [H] | 4.597
- C-H: NCC(N)CC1[CH]C1 + hydrogen atom, [H] | 4.708

NCC(N)CCO:

- C-C: [CH2]N + N[CH]CCO | 3.374
- C-C: N[CH]CN + [CH2]CO | 3.647
- C-N: NC[CH]CCO + amino radical, [NH2] | 3.713
- C-N: amino radical, [NH2] + [CH2]C(N)CCO | 3.753
- C-C: [CH2]C(N)CN + [CH2]O | 3.850
- C-H: NC[C](N)CCO + hydrogen atom, [H] | 3.889
- C-H: NCC(N)C[CH]O + hydrogen atom, [H] | 3.994
- C-H: N[CH]C(N)CCO + hydrogen atom, [H] | 4.003
- C-O: [CH2]CC(N)CN + hydroxyl radical, [OH] | 4.168
- N-H: [NH]CC(N)CCO + hydrogen atom, [H] | 4.287
- C-H: NCC(N)[CH]CO + hydrogen atom, [H] | 4.290
- N-H: [NH]C(CN)CCO + hydrogen atom, [H] | 4.323
- O-H: NCC(N)CC[O] + hydrogen atom, [H] | 4.636